## Conformers, calculated (gas phase, atoms numbered as in the SMILES, hydrogens last, ±0.4 kJ/mol)

### CCO[C@]1(O[C@]2(C)CCSC[C@@H]2C(C)=O)CCNC1

conformer: shape | energy above the lowest (kJ/mol)
1: C1-C2-O3-C4 163°; C2-O3-C4-O5 -66°; O3-C4-O5-C6 -61°; C4-O5-C6-C7 0°; C11-C12-C13-C14 -82°; O5 on C6 equatorial; C7 on C6 axial; C13 on C12 axial | 0.00
2: C1-C2-O3-C4 -178°; C2-O3-C4-O5 -176°; O3-C4-O5-C6 49°; C4-O5-C6-C7 35°; C11-C12-C13-C14 -93°; O5 on C6 equatorial; C7 on C6 axial; C13 on C12 axial | 8.44
3: C1-C2-O3-C4 108°; C2-O3-C4-O5 69°; O3-C4-O5-C6 52°; C4-O5-C6-C7 27°; C11-C12-C13-C14 -92°; O5 on C6 equatorial; C7 on C6 axial; C13 on C12 axial | 11.25
4: C1-C2-O3-C4 115°; C2-O3-C4-O5 58°; O3-C4-O5-C6 69°; C4-O5-C6-C7 -48°; C11-C12-C13-C14 64°; O5 on C6 equatorial; C7 on C6 axial; C13 on C12 axial | 17.83
5: C1-C2-O3-C4 165°; C2-O3-C4-O5 52°; O3-C4-O5-C6 -165°; C4-O5-C6-C7 88°; C11-C12-C13-C14 65°; O5 on C6 equatorial; C7 on C6 axial; C13 on C12 axial | 24.89

### CCO[C@]1(O[C@@]2(C)CCSC[C@H]2C(C)=O)CCNC1

1: C1-C2-O3-C4 -177°; C2-O3-C4-O5 -169°; O3-C4-O5-C6 -46°; C4-O5-C6-C7 -38°; C11-C12-C13-C14 38°; O5 on C6 axial; C7 on C6 equatorial; C13 on C12 equatorial | 0.00
2: C1-C2-O3-C4 130°; C2-O3-C4-O5 62°; O3-C4-O5-C6 65°; C4-O5-C6-C7 -30°; C11-C12-C13-C14 -136°; O5 on C6 axial; C7 on C6 equatorial; C13 on C12 equatorial | 1.42
3: C1-C2-O3-C4 -164°; C2-O3-C4-O5 -177°; O3-C4-O5-C6 -53°; C4-O5-C6-C7 -27°; C11-C12-C13-C14 -126°; O5 on C6 axial; C7 on C6 equatorial; C13 on C12 equatorial | 3.71
4: C1-C2-O3-C4 -102°; C2-O3-C4-O5 -73°; O3-C4-O5-C6 -54°; C4-O5-C6-C7 -26°; C11-C12-C13-C14 -87°; O5 on C6 axial; C7 on C6 equatorial; C13 on C12 equatorial | 4.15
5: C1-C2-O3-C4 -112°; C2-O3-C4-O5 -58°; O3-C4-O5-C6 -69°; C4-O5-C6-C7 -78°; C11-C12-C13-C14 -94°; O5 on C6 equatorial; C7 on C6 axial; C13 on C12 axial | 7.75